Geometry of C[C@@H](CCl)CCN, C5H12ClN, calculated (isolated molecules, Å, at the energy minimum)

Rotational constants (GHz): 2.716, 1.395, 1.112

19
C[C@@H](CCl)CCN C5H12ClN
C 2.0888 -0.6184 0.3970
C 0.5783 -0.4347 0.3528
C 0.0413 0.1331 1.6537
Cl 0.5752 1.8229 1.9457
C 0.1690 0.3839 -0.8697
C -1.3177 0.6860 -0.9689
N -2.1042 -0.5460 -0.8903
H 2.5915 0.3416 0.5122
H 2.4456 -1.0789 -0.5240
H 2.3827 -1.2574 1.2300
H 0.1040 -1.4170 0.2757
H -1.0438 0.1492 1.6602
H 0.3968 -0.4432 2.5034
H 0.4866 -0.1620 -1.7633
H 0.7169 1.3283 -0.8713
H -1.4971 1.2575 -1.8860
H -1.6169 1.3267 -0.1385
H -1.9043 -1.1352 -1.6888
H -3.0923 -0.3365 -0.9299